Enthalpies of isomers, computed (gas phase, 298.15 K)

**C7H9BrO2 (±1.9 kJ/mol)**

{"isomer": "O=C(O)C/C(=C\\Br)C1CC1", "enthalpy_above_the_lowest_of_these_kj_per_mol": 0}
{"isomer": "O=C(/C=C/Br)OCC1CC1", "enthalpy_above_the_lowest_of_these_kj_per_mol": 45}
{"isomer": "CC(=O)O[C@@H]1C[C@H]1/C=C\\Br", "enthalpy_above_the_lowest_of_these_kj_per_mol": 39}
{"isomer": "C=C/C=C(\\COC)C(=O)Br", "enthalpy_above_the_lowest_of_these_kj_per_mol": 64}

**C12H13NO3S (±1.1 kJ/mol)**

{"isomer": "C=C[C@@H](OC/C=C/S)c1ccc([N+](=O)[O-])cc1", "enthalpy_above_the_lowest_of_these_kj_per_mol": 0}
{"isomer": "C=C[C@@H](OC/C=C\\S)c1ccc([N+](=O)[O-])cc1", "enthalpy_above_the_lowest_of_these_kj_per_mol": 0}

**C15H23F2N5O (±1.4 kJ/mol)**

{"isomer": "NNc1cc(CC(=O)[C@@H]2CNCCC[C@@H]2NN)ccc1C(F)F", "enthalpy_above_the_lowest_of_these_kj_per_mol": 7}
{"isomer": "NNc1cc(CC(=O)[C@@H]2CNCCC[C@H]2NN)ccc1C(F)F", "enthalpy_above_the_lowest_of_these_kj_per_mol": 0}

**C18H25NOS (±4 kJ/mol)**

{"isomer": "CCc1cc(CS[C@@H]2CCC[C@H](OC)C2)cc2[nH]ccc12", "enthalpy_above_the_lowest_of_these_kj_per_mol": 0}
{"isomer": "ON[C@@H]1CC[C@@]2(CC3Cc4ccccc4C3)CSCC[C@@H]12", "enthalpy_above_the_lowest_of_these_kj_per_mol": 120}
{"isomer": "CC(C)[C@@]12CC[C@H](CN)[C@@H]1[C@@H](Sc1ccccc1C=O)C2", "enthalpy_above_the_lowest_of_these_kj_per_mol": 74}

**C2H3NO3 (±0.7 kJ/mol)**

{"isomer": "O=[N+]([O-])/C=C/O", "enthalpy_above_the_lowest_of_these_kj_per_mol": 28}
{"isomer": "O=[N+]([O-])/C=C\\O", "enthalpy_above_the_lowest_of_these_kj_per_mol": 0}

**C6H11FOSi (±1.7 kJ/mol)**

{"isomer": "C=C[C@@H](CF)O/C=C/[SiH3]", "enthalpy_above_the_lowest_of_these_kj_per_mol": 0}
{"isomer": "C=CO[C@@H]([SiH3])/C=C/CF", "enthalpy_above_the_lowest_of_these_kj_per_mol": 28}
{"isomer": "C=C[C@@H]([SiH3])OC/C=C/F", "enthalpy_above_the_lowest_of_these_kj_per_mol": 40}
{"isomer": "C=CO[C@@H](/C=C/[SiH3])CF", "enthalpy_above_the_lowest_of_these_kj_per_mol": 8}

**C7H15OPSi (±0.8 kJ/mol)**

{"isomer": "C=CO[C@@H](/C=C/[SiH3])P(C)C", "enthalpy_above_the_lowest_of_these_kj_per_mol": 0}
{"isomer": "C=CO[C@@H](/C=C\\[SiH3])P(C)C", "enthalpy_above_the_lowest_of_these_kj_per_mol": 6}

**C11H16N2O (±3 kJ/mol)**

{"isomer": "CN(Cc1ccccc1)C(=O)CCN", "enthalpy_above_the_lowest_of_these_kj_per_mol": 60}
{"isomer": "CN(CCN)C(=O)Cc1ccccc1", "enthalpy_above_the_lowest_of_these_kj_per_mol": 62}
{"isomer": "NCCNC(=O)CCc1ccccc1", "enthalpy_above_the_lowest_of_these_kj_per_mol": 22}
{"isomer": "CCCC(=O)NCc1ccc(N)cc1", "enthalpy_above_the_lowest_of_these_kj_per_mol": 10}
{"isomer": "CN(C)CC(=O)NCc1ccccc1", "enthalpy_above_the_lowest_of_these_kj_per_mol": 75}
{"isomer": "NCCC(=O)NCCc1ccccc1", "enthalpy_above_the_lowest_of_these_kj_per_mol": 21}
{"isomer": "CCCNC(=O)Cc1ccc(N)cc1", "enthalpy_above_the_lowest_of_these_kj_per_mol": 5}
{"isomer": "NC(=O)C[C@@H](N)CCc1ccccc1", "enthalpy_above_the_lowest_of_these_kj_per_mol": 0}
{"isomer": "CC(=O)NC[C@@H](N)Cc1ccccc1", "enthalpy_above_the_lowest_of_these_kj_per_mol": 15}
{"isomer": "Cc1ccc(CNC(=O)CCN)cc1", "enthalpy_above_the_lowest_of_these_kj_per_mol": 22}
{"isomer": "Cc1ccc(CC(=O)N(C)CN)cc1", "enthalpy_above_the_lowest_of_these_kj_per_mol": 42}
{"isomer": "CN(C)CNC(=O)Cc1ccccc1", "enthalpy_above_the_lowest_of_these_kj_per_mol": 69}